Reaction thermochemistry (computed, gas phase, 298.15 K, machine-learned potential, ±0.03 eV):

reaction,ΔH (eV),Gibbs energy of reaction (eV)
Sc1cncs1 + O[N+](=O)[O-] (nitric acid) = O=[N+]([O-])c1ncc(S)s1 + O (water),-1.008,-0.961
Sc1cncs1 + O[N+](=O)[O-] (nitric acid) = O=[N+]([O-])c1ncsc1S + O (water),-1.122,-1.045